# Calculated conformers (isolated molecules, atoms numbered as in the SMILES, hydrogens last, ±0.1 kcal/mol)

## N#Cc1cc(C#Cc2nnon2)c(C(N)=O)c(C=O)c1Cl

conformer: shape | energy above the lowest (kcal/mol)
1: C5-C13-C14-N15 80°; C13-C14-N15-H23 24°; C13-C17-C18-O19 25° | 0.00
2: C5-C13-C14-N15 43°; C13-C14-N15-H23 -174°; C13-C17-C18-O19 -136° | 1.45
3: C5-C13-C14-N15 -83°; C13-C14-N15-H23 10°; C13-C17-C18-O19 -164° | 1.93

## N#Cc1cc(C#N)n(CCO)c1Cl

1: C5-N8-C9-C10 -88°; N8-C9-C10-O11 56°; C9-C10-O11-H19 66° | 0.00
2: C5-N8-C9-C10 -77°; N8-C9-C10-O11 -63°; C9-C10-O11-H19 169° | 0.34
3: C5-N8-C9-C10 97°; N8-C9-C10-O11 -63°; C9-C10-O11-H19 81° | 1.17
4: C5-N8-C9-C10 -89°; N8-C9-C10-O11 -178°; C9-C10-O11-H19 -176° | 1.21
5: C5-N8-C9-C10 -90°; N8-C9-C10-O11 -180°; C9-C10-O11-H19 78° | 1.78

## N#Cc1cc(C(=O)N(B(O)O)c2cncs2)c(Cl)c(C(N)(F)F)c1

1: C4-C5-C6-O7 -90°; C5-C6-N8-B9 -180°; C6-N8-B9-O10 -1°; N8-B9-O10-H26 0°; N8-B9-O11-H27 180°; hydrogen bond O10-H···O7 1.83 Å | 0.00
2: C4-C5-C6-O7 -85°; C5-C6-N8-B9 175°; C6-N8-B9-O10 -177°; N8-B9-O10-H26 180°; N8-B9-O11-H27 1°; hydrogen bond O11-H···O7 1.83 Å | 0.13
3: C4-C5-C6-O7 81°; C5-C6-N8-B9 -176°; C6-N8-B9-O10 178°; N8-B9-O10-H26 -180°; N8-B9-O11-H27 0°; hydrogen bond O11-H···O7 1.83 Å | 0.90
4: C4-C5-C6-O7 -67°; C5-C6-N8-B9 -4°; C6-N8-B9-O10 -19°; N8-B9-O10-H26 -2°; N8-B9-O11-H27 178° | 8.18
5: C4-C5-C6-O7 -65°; C5-C6-N8-B9 -11°; C6-N8-B9-O10 176°; N8-B9-O10-H26 177°; N8-B9-O11-H27 177° | 8.68

## N#Cc1cc(C(=O)O)cc(C(=O)CO)n1

1: C4-C5-C6-O7 0°; C5-C6-O8-H17 180°; C9-C10-C11-O12 -1°; C10-C11-C13-O14 -180°; C11-C13-O14-H21 0°; hydrogen bond O14-H···O12 2.04 Å | 0.00
2: C4-C5-C6-O7 180°; C5-C6-O8-H17 180°; C9-C10-C11-O12 1°; C10-C11-C13-O14 180°; C11-C13-O14-H21 1°; hydrogen bond O14-H···O12 2.04 Å | 0.21
3: C4-C5-C6-O7 1°; C5-C6-O8-H17 180°; C9-C10-C11-O12 -8°; C10-C11-C13-O14 -51°; C11-C13-O14-H21 70°; hydrogen bond O14-H···N15 2.16 Å | 2.30
4: C4-C5-C6-O7 -179°; C5-C6-O8-H17 -180°; C9-C10-C11-O12 -8°; C10-C11-C13-O14 -50°; C11-C13-O14-H21 70°; hydrogen bond O14-H···N15 2.16 Å | 2.59

## N#Cc1cc(C(=O)n2cc3c(c2)OCCC3)c(B(O)O)cn1

1: C4-C5-C6-O7 -128°; C5-C6-N8-C9 15°; C5-C17-B18-O19 -128°; C17-B18-O19-H32 10°; C17-B18-O20-H33 -178° | 0.00
2: C4-C5-C6-O7 -56°; C5-C6-N8-C9 172°; C5-C17-B18-O19 157°; C17-B18-O19-H32 177°; C17-B18-O20-H33 178° | 1.60
3: C4-C5-C6-O7 -58°; C5-C6-N8-C9 -7°; C5-C17-B18-O19 157°; C17-B18-O19-H32 176°; C17-B18-O20-H33 178° | 1.62
4: C4-C5-C6-O7 -111°; C5-C6-N8-C9 8°; C5-C17-B18-O19 -154°; C17-B18-O19-H32 -177°; C17-B18-O20-H33 -177° | 1.78

## N#Cc1cc([C@H](CO)C(N)=O)c(/C=N\O)cc1C(F)F

1: C4-C5-C6-C7 75°; C5-C6-C7-O8 -61°; C6-C7-O8-H25 -63°; C5-C6-C9-N10 -72°; C6-C9-N10-H26 173°; hydrogen bond O8-H···O11 2.02 Å; hydrogen bond N10-H···O15 2.17 Å | 0.00
2: C4-C5-C6-C7 75°; C5-C6-C7-O8 -61°; C6-C7-O8-H25 -63°; C5-C6-C9-N10 -72°; C6-C9-N10-H26 174°; hydrogen bond O8-H···O11 2.02 Å; hydrogen bond N10-H···O15 2.16 Å | 0.14
3: C4-C5-C6-C7 75°; C5-C6-C7-O8 63°; C6-C7-O8-H25 -176°; C5-C6-C9-N10 -77°; C6-C9-N10-H26 171°; hydrogen bond N10-H···O15 2.19 Å | 1.97
4: C4-C5-C6-C7 -113°; C5-C6-C7-O8 167°; C6-C7-O8-H25 64°; C5-C6-C9-N10 -40°; C6-C9-N10-H26 2°; hydrogen bond O8-H···O11 2.06 Å | 2.69